Calculated positions (Å), relaxed molecules. Atoms in the order of the SMILES, hydrogens last

C=C(C)C[C@H](Br)C#N

atom x y z
C1 -1.311 0.086 -1.718
C2 -0.230 0.148 -0.941
C3 1.135 -0.242 -1.425
C4 -0.335 0.638 0.475
C5 0.222 -0.344 1.505
Br6 -0.719 -2.051 1.444
C7 0.120 0.192 2.856
N8 0.038 0.660 3.911
H9 -2.288 0.357 -1.343
H10 -1.243 -0.239 -2.747
H11 1.860 0.550 -1.230
H12 1.488 -1.141 -0.916
H13 1.125 -0.447 -2.492
H14 -1.369 0.866 0.728
H15 0.246 1.559 0.591
H16 1.260 -0.590 1.302

C5 [C@H]: H16, Br6, C7 anticlockwise seen from C4

CC(C)C(=O)/C=C/[C@H](N)O

atom x y z
C1 -2.576 -0.646 2.137
C2 -1.443 0.139 1.502
C3 -0.341 0.452 2.519
C4 -0.824 -0.610 0.339
O5 -0.994 -1.803 0.175
C6 0.028 0.195 -0.579
C7 0.617 -0.370 -1.634
C8 1.518 0.338 -2.597
N9 2.875 -0.183 -2.606
O10 1.552 1.705 -2.265
H11 -3.010 -0.081 2.960
H12 -3.359 -0.865 1.413
H13 -2.209 -1.596 2.521
H14 -1.819 1.088 1.107
H15 0.049 -0.474 2.941
H16 -0.742 1.055 3.332
H17 0.489 0.997 2.069
H18 0.151 1.253 -0.386
H19 0.465 -1.429 -1.810
H20 1.126 0.203 -3.612
H21 2.939 -1.027 -3.157
H22 3.175 -0.401 -1.663
H23 2.331 2.059 -2.704

C8 [C@H]: H20, N9, O10 anticlockwise seen from C7
C6=C7 E: C4 and C8 on opposite sides